Bond lengths and angles (computed, isolated molecules, atoms numbered as in the SMILES, hydrogens last)

**C[S@](=O)[C@H](O)C(=O)Cc1ccc([N+](=O)[O-])cc1**

| bond | length (Å) |
| --- | --- |
| C1-S2 | 1.791 |
| S2=O3 | 1.488 |
| S2-C4 | 1.859 |
| C4-O5 | 1.384 |
| C4-C6 | 1.523 |
| C6=O7 | 1.213 |
| C6-C8 | 1.507 |
| C8-C9 | 1.510 |
| C9:C10 | 1.396 |
| C10:C11 | 1.388 |
| C11:C12 | 1.386 |
| C12-N13 | 1.469 |
| N13=O14 | 1.222 |
| N13-O15 | 1.222 |
| C12:C16 | 1.386 |
| C16:C17 | 1.389 |
| C17:C9 | 1.395 |
| C1-H18 | 1.087 |
| C1-H19 | 1.089 |
| C1-H20 | 1.087 |
| C4-H21 | 1.093 |
| O5-H22 | 0.971 |
| C8-H23 | 1.088 |
| C8-H24 | 1.091 |
| C10-H25 | 1.082 |
| C11-H26 | 1.078 |
| C16-H27 | 1.078 |
| C17-H28 | 1.082 |

| angle | value (degrees) |
| --- | --- |
| C1-S2-O3 | 106.6 |
| C1-S2-C4 | 94.3 |
| O3-S2-C4 | 106.7 |
| S2-C4-O5 | 108.6 |
| S2-C4-C6 | 108.9 |
| O5-C4-C6 | 110.8 |
| C4-C6-O7 | 117.5 |
| C4-C6-C8 | 119.3 |
| O7-C6-C8 | 123.3 |
| C6-C8-C9 | 111.2 |
| C8-C9-C10 | 119.8 |
| C8-C9-C17 | 120.6 |
| C10-C9-C17 | 119.6 |
| C9-C10-C11 | 120.7 |

**CC(=O)c1cnc(NC(=O)[C@H]2CCCN2)n1[Si](C)(C)C**

| bond | length (Å) |
| --- | --- |
| C1-C2 | 1.509 |
| C2=O3 | 1.221 |
| C2-C4 | 1.454 |
| C4:C5 | 1.375 |
| C5:N6 | 1.360 |
| N6:C7 | 1.321 |
| C7-N8 | 1.389 |
| N8-C9 | 1.364 |
| C9=O10 | 1.216 |
| C9-C11 | 1.529 |
| C11-C12 | 1.534 |
| C12-C13 | 1.526 |
| C13-C14 | 1.521 |
| C14-N15 | 1.475 |
| C7:N16 | 1.361 |
| N16-Si17 | 1.820 |
| Si17-C18 | 1.863 |
| Si17-C19 | 1.867 |
| Si17-C20 | 1.848 |
| N16:C4 | 1.402 |
| N15-C11 | 1.471 |
| C1-H21 | 1.085 |
| C1-H22 | 1.090 |
| C1-H23 | 1.089 |
| C5-H24 | 1.077 |
| N8-H25 | 1.014 |
| C11-H26 | 1.091 |
| C12-H27 | 1.090 |
| C12-H28 | 1.086 |
| C13-H29 | 1.091 |
| C13-H30 | 1.087 |
| C14-H31 | 1.094 |
| C14-H32 | 1.088 |
| N15-H33 | 1.008 |
| C18-H34 | 1.092 |
| C18-H35 | 1.092 |
| C18-H36 | 1.086 |
| C19-H37 | 1.089 |
| C19-H38 | 1.087 |
| C19-H39 | 1.093 |
| C20-H40 | 1.087 |
| C20-H41 | 1.092 |
| C20-H42 | 1.089 |

| angle | value (degrees) |
| --- | --- |
| C1-C2-O3 | 121.3 |
| C1-C2-C4 | 116.8 |
| O3-C2-C4 | 121.8 |
| C2-C4-C5 | 128.3 |
| C2-C4-N16 | 124.4 |
| C5-C4-N16 | 106.7 |
| C4-C5-N6 | 110.8 |
| C5-N6-C7 | 104.0 |
| N6-C7-N8 | 120.3 |
| N6-C7-N16 | 115.0 |
| N8-C7-N16 | 124.7 |
| C7-N8-C9 | 123.8 |
| N8-C9-O10 | 124.4 |
| N8-C9-C11 | 114.0 |

**Fc1cncc(-c2ccccc2)c1**

| bond | length (Å) |
| --- | --- |
| F1-C2 | 1.340 |
| C2:C3 | 1.385 |
| C3:N4 | 1.333 |
| N4:C5 | 1.333 |
| C5:C6 | 1.398 |
| C6-C7 | 1.477 |
| C7:C8 | 1.397 |
| C8:C9 | 1.389 |
| C9:C10 | 1.391 |
| C10:C11 | 1.390 |
| C11:C12 | 1.389 |
| C6:C13 | 1.394 |
| C13:C2 | 1.379 |
| C12:C7 | 1.397 |
| C3-H14 | 1.081 |
| C5-H15 | 1.082 |
| C8-H16 | 1.082 |
| C9-H17 | 1.081 |
| C10-H18 | 1.080 |
| C11-H19 | 1.081 |
| C12-H20 | 1.081 |
| C13-H21 | 1.081 |

| angle | value (degrees) |
| --- | --- |
| F1-C2-C3 | 119.2 |
| F1-C2-C13 | 119.6 |
| C3-C2-C13 | 121.2 |
| C2-C3-N4 | 121.5 |
| C3-N4-C5 | 117.9 |
| N4-C5-C6 | 124.3 |
| C5-C6-C7 | 121.1 |
| C5-C6-C13 | 117.5 |
| C7-C6-C13 | 121.5 |
| C6-C7-C8 | 120.6 |
| C6-C7-C12 | 120.6 |
| C8-C7-C12 | 118.8 |
| C7-C8-C9 | 120.6 |
| C8-C9-C10 | 120.2 |

**COCS(=O)(=O)[C@]1(C#C[C@H]2[C@@H](N)OO[C@H]2F)CC[C@H]1N**

| bond | length (Å) |
| --- | --- |
| C1-O2 | 1.424 |
| O2-C3 | 1.385 |
| C3-S4 | 1.804 |
| S4=O5 | 1.436 |
| S4=O6 | 1.437 |
| S4-C7 | 1.786 |
| C7-C8 | 1.443 |
| C8#C9 | 1.205 |
| C9-C10 | 1.449 |
| C10-C11 | 1.535 |
| C11-N12 | 1.426 |
| C11-O13 | 1.433 |
| O13-O14 | 1.488 |
| O14-C15 | 1.369 |
| C15-F16 | 1.387 |
| C7-C17 | 1.548 |
| C17-C18 | 1.543 |
| C18-C19 | 1.535 |
| C19-N20 | 1.421 |
| C19-C7 | 1.607 |
| C15-C10 | 1.521 |
| C1-H21 | 1.085 |
| C1-H22 | 1.088 |
| C1-H23 | 1.092 |
| C3-H24 | 1.089 |
| C3-H25 | 1.096 |
| C10-H26 | 1.090 |
| C11-H27 | 1.088 |
| N12-H28 | 1.010 |
| N12-H29 | 1.012 |
| C15-H30 | 1.087 |
| C17-H31 | 1.088 |
| C17-H32 | 1.086 |
| C18-H33 | 1.086 |
| C18-H34 | 1.089 |
| C19-H35 | 1.089 |
| N20-H36 | 1.011 |
| N20-H37 | 1.015 |

| angle | value (degrees) |
| --- | --- |
| C1-O2-C3 | 114.5 |
| O2-C3-S4 | 115.0 |
| C3-S4-O5 | 109.6 |
| C3-S4-O6 | 105.4 |
| C3-S4-C7 | 105.4 |
| O5-S4-O6 | 119.9 |
| O5-S4-C7 | 108.0 |
| O6-S4-C7 | 107.6 |
| S4-C7-C8 | 112.7 |
| S4-C7-C17 | 117.0 |
| S4-C7-C19 | 112.2 |
| C8-C7-C17 | 114.8 |
| C8-C7-C19 | 110.5 |
| C17-C7-C19 | 86.9 |

**N[C@]12C[C@H](Br)CNC[C@H](C(=O)O)[C@@]1(C=O)C[C@H](F)N2**

| bond | length (Å) |
| --- | --- |
| N1-C2 | 1.472 |
| C2-C3 | 1.532 |
| C3-C4 | 1.519 |
| C4-Br5 | 1.959 |
| C4-C6 | 1.523 |
| C6-N7 | 1.455 |
| N7-C8 | 1.453 |
| C8-C9 | 1.538 |
| C9-C10 | 1.529 |
| C10=O11 | 1.203 |
| C10-O12 | 1.338 |
| C9-C13 | 1.559 |
| C13-C14 | 1.509 |
| C14=O15 | 1.218 |
| C13-C16 | 1.556 |
| C16-C17 | 1.531 |
| C17-F18 | 1.417 |
| C17-N19 | 1.420 |
| C13-C2 | 1.571 |
| N19-C2 | 1.460 |
| N1-H20 | 1.011 |
| N1-H21 | 1.011 |
| C3-H22 | 1.092 |
| C3-H23 | 1.090 |
| C4-H24 | 1.084 |
| C6-H25 | 1.090 |
| C6-H26 | 1.096 |
| N7-H27 | 1.010 |
| C8-H28 | 1.088 |
| C8-H29 | 1.097 |
| C9-H30 | 1.085 |
| O12-H31 | 0.981 |
| C14-H32 | 1.093 |
| C16-H33 | 1.089 |
| C16-H34 | 1.085 |
| C17-H35 | 1.086 |
| N19-H36 | 1.010 |

| angle | value (degrees) |
| --- | --- |
| N1-C2-C3 | 104.7 |
| N1-C2-C13 | 106.8 |
| N1-C2-N19 | 114.9 |
| C3-C2-C13 | 122.0 |
| C3-C2-N19 | 110.3 |
| C13-C2-N19 | 98.6 |
| C2-C3-C4 | 118.2 |
| C3-C4-Br5 | 110.1 |
| C3-C4-C6 | 112.4 |
| Br5-C4-C6 | 106.7 |
| C4-C6-N7 | 110.8 |
| C6-N7-C8 | 114.4 |
| N7-C8-C9 | 112.1 |
| C8-C9-C10 | 107.4 |

**N[C@]12C[C@@H](Br)CNC[C@H](C(=O)O)[C@@]1(C=O)C[C@@H](F)N2**

| bond | length (Å) |
| --- | --- |
| N1-C2 | 1.455 |
| C2-C3 | 1.552 |
| C3-C4 | 1.526 |
| C4-Br5 | 1.959 |
| C4-C6 | 1.524 |
| C6-N7 | 1.465 |
| N7-C8 | 1.460 |
| C8-C9 | 1.528 |
| C9-C10 | 1.532 |
| C10=O11 | 1.202 |
| C10-O12 | 1.337 |
| C9-C13 | 1.540 |
| C13-C14 | 1.514 |
| C14=O15 | 1.214 |
| C13-C16 | 1.549 |
| C16-C17 | 1.529 |
| C17-F18 | 1.393 |
| C17-N19 | 1.423 |
| C13-C2 | 1.575 |
| N19-C2 | 1.467 |
| N1-H20 | 1.016 |
| N1-H21 | 1.014 |
| C3-H22 | 1.092 |
| C3-H23 | 1.089 |
| C4-H24 | 1.088 |
| C6-H25 | 1.093 |
| C6-H26 | 1.089 |
| N7-H27 | 1.009 |
| C8-H28 | 1.088 |
| C8-H29 | 1.098 |
| C9-H30 | 1.089 |
| O12-H31 | 0.975 |
| C14-H32 | 1.097 |
| C16-H33 | 1.090 |
| C16-H34 | 1.090 |
| C17-H35 | 1.088 |
| N19-H36 | 1.008 |

| angle | value (degrees) |
| --- | --- |
| N1-C2-C3 | 114.7 |
| N1-C2-C13 | 110.5 |
| N1-C2-N19 | 106.3 |
| C3-C2-C13 | 113.6 |
| C3-C2-N19 | 107.5 |
| C13-C2-N19 | 103.2 |
| C2-C3-C4 | 117.3 |
| C3-C4-Br5 | 107.3 |
| C3-C4-C6 | 119.5 |
| Br5-C4-C6 | 106.6 |
| C4-C6-N7 | 110.8 |
| C6-N7-C8 | 114.3 |
| N7-C8-C9 | 111.4 |
| C8-C9-C10 | 109.0 |